**Calculated bonds broken and formed (isolated molecules, 298.15 K, bond dissociation enthalpies in kJ/mol, ±2 kJ/mol)**

CN(CF)C(=O)CC(=O)O + CCl (chloromethane) → CC(=O)N(C)CF + O=C(O)CCl: ΔH 9 kJ/mol
  broken: C-C in CN(CF)C(=O)CC(=O)O 340, C-Cl in CCl (chloromethane) 350
  formed: C-C in CC(=O)N(C)CF 364, C-Cl in O=C(O)CCl 317